# Conformers (computed, isolated molecules, atoms numbered as in the SMILES, hydrogens last, ±0.004 eV)

## CC(=O)[C@@H](C=O)/C=C/c1ccc(N)cc1

conformer,shape,relative energy (eV)
1,C1-C2-C4-C5 124°; C2-C4-C5-O6 -122°; C2-C4-C7-C8 130°; C7-C8-C9-C10 6°; C11-C12-N13-H25 157°,0.000
2,C1-C2-C4-C5 153°; C2-C4-C5-O6 -128°; C2-C4-C7-C8 -37°; C7-C8-C9-C10 9°; C11-C12-N13-H25 26°,0.009
3,C1-C2-C4-C5 152°; C2-C4-C5-O6 -128°; C2-C4-C7-C8 -38°; C7-C8-C9-C10 -176°; C11-C12-N13-H25 26°,0.011
4,C1-C2-C4-C5 76°; C2-C4-C5-O6 2°; C2-C4-C7-C8 140°; C7-C8-C9-C10 -10°; C11-C12-N13-H25 157°,0.019

## CC(=O)[C@@H](C=O)/C=C\c1ccc(N)cc1

conformer,shape,relative energy (eV)
1,C1-C2-C4-C5 129°; C2-C4-C5-O6 -132°; C2-C4-C7-C8 136°; C7-C8-C9-C10 37°; C11-C12-N13-H25 156°,0.000
2,C1-C2-C4-C5 156°; C2-C4-C5-O6 137°; C2-C4-C7-C8 110°; C7-C8-C9-C10 -131°; C11-C12-N13-H25 27°,0.084
3,C1-C2-C4-C5 75°; C2-C4-C5-O6 -1°; C2-C4-C7-C8 124°; C7-C8-C9-C10 -50°; C11-C12-N13-H25 157°,0.099
4,C1-C2-C4-C5 77°; C2-C4-C5-O6 -2°; C2-C4-C7-C8 156°; C7-C8-C9-C10 126°; C11-C12-N13-H25 26°,0.103

## CC(=O)[C@@H](C=O)/C=C/c1ccccc1

conformer,shape,relative energy (eV)
1,C1-C2-C4-C5 89°; C2-C4-C5-O6 -100°; C2-C4-C7-C8 141°; C7-C8-C9-C10 -171°,0.000
2,C1-C2-C4-C5 96°; C2-C4-C5-O6 -106°; C2-C4-C7-C8 142°; C7-C8-C9-C10 -164°,0.003
3,C1-C2-C4-C5 118°; C2-C4-C5-O6 -120°; C2-C4-C7-C8 132°; C7-C8-C9-C10 7°,0.004
4,C1-C2-C4-C5 150°; C2-C4-C5-O6 -130°; C2-C4-C7-C8 -34°; C7-C8-C9-C10 -165°,0.021
5,C1-C2-C4-C5 76°; C2-C4-C5-O6 2°; C2-C4-C7-C8 143°; C7-C8-C9-C10 172°,0.024